Bonds broken and formed, computed (gas phase, 298.15 K, bond dissociation enthalpies in kJ/mol, from a machine-learned potential, ±2 kJ/mol)

C=CCC(=N)OCC#N + methane, C → CCC(=N)OCC#N + ethylene, C=C; broken C-C in C=CCC(=N)OCC#N 397.4, C-H in methane, C 438.0; formed C-C in CCC(=N)OCC#N 350.7, C-H in ethylene, C=C 462.1; ΔH 835.4 - 812.8 = 22.6 kJ/mol